Calculated positions (Å) and forces (eV/Å, ±0.009), distorted molecules. Atoms in the order of the SMILES, hydrogens last

## N#CCc1ccnc(Cc2ccccc2)n1

Energy above the relaxed shape: 1.94 eV

atom,x (Å),y (Å),z (Å),Fx (eV/Å),Fy (eV/Å),Fz (eV/Å)
N1,1.51,-0.60,-5.51,0.10,-0.61,4.44
C2,1.58,-0.78,-4.32,-0.55,1.10,-9.61
C3,1.76,-0.97,-3.01,-0.62,-2.99,5.97
C4,0.45,-0.97,-2.16,0.52,-0.10,-3.55
C5,-0.77,-0.85,-2.84,0.44,0.93,0.54
C6,-1.87,-0.79,-1.97,-2.58,1.03,-7.83
N7,-1.87,-0.90,-0.76,3.33,-1.08,8.38
C8,-0.60,-1.10,-0.20,0.86,-0.42,-0.76
C9,-0.46,-1.26,1.26,-0.71,-0.70,1.54
C10,-0.26,0.05,1.98,2.92,-0.46,-0.68
C11,1.06,0.55,2.19,-1.02,-1.01,-0.24
C12,1.26,1.75,2.78,-1.46,1.24,0.14
C13,0.11,2.55,3.11,3.55,1.46,0.35
C14,-1.11,2.09,2.85,-3.37,1.96,1.38
C15,-1.25,0.83,2.35,-4.43,-0.82,-0.76
N16,0.60,-1.18,-0.87,-2.78,0.52,1.44
H17,2.36,-0.21,-2.60,1.11,0.91,0.66
H18,2.21,-1.99,-2.74,-0.23,1.45,-0.68
H19,-0.85,-0.57,-3.91,0.15,-0.57,0.98
H20,-2.90,-0.59,-2.35,0.92,-0.19,-0.46
H21,0.41,-1.84,1.54,-0.05,-0.33,-0.62
H22,-1.35,-1.79,1.66,0.46,0.51,-0.24
H23,1.90,-0.03,1.87,0.59,-0.47,-0.22
H24,2.26,2.12,2.87,0.40,0.33,0.31
H25,0.27,3.58,3.49,-0.13,-0.89,-0.17
H26,-2.04,2.74,3.13,1.77,-1.37,-0.70
H27,-2.28,0.43,2.13,0.81,0.56,0.39

## C=CCC[C@@H](O)[C@@H](O)C(F)(F)F

Energy above the relaxed shape: 3.74 eV

atom,x (Å),y (Å),z (Å),Fx (eV/Å),Fy (eV/Å),Fz (eV/Å)
C1,2.12,0.36,-2.53,-1.08,0.59,0.87
C2,0.81,0.64,-2.27,4.25,-6.52,-0.12
C3,-0.12,-0.49,-1.96,0.03,-0.68,-0.19
C4,-0.85,-0.29,-0.64,0.72,0.47,1.66
C5,0.14,-0.36,0.62,-1.64,-1.47,-3.30
O6,0.90,0.78,0.70,0.77,0.86,0.30
C7,-0.55,-0.68,1.93,2.91,7.04,1.76
O8,0.58,-0.55,2.90,-11.39,-16.60,4.11
C9,-1.68,0.50,2.38,0.90,-11.51,-4.51
F10,-2.09,0.19,3.52,-1.87,-0.13,3.78
F11,-2.67,0.29,1.46,-0.79,0.75,0.37
F12,-1.21,1.57,2.28,2.83,8.93,-0.29
H13,2.55,-0.63,-2.37,-0.29,0.07,-0.20
H14,2.84,1.14,-2.74,0.03,0.19,-0.21
H15,0.50,1.55,-2.36,-2.08,5.08,-0.44
H16,0.40,-1.52,-1.94,-0.46,1.65,-0.09
H17,-0.82,-0.52,-2.80,-0.21,-0.21,0.34
H18,-1.39,0.65,-0.58,0.16,0.45,-0.26
H19,-1.61,-1.00,-0.47,-0.73,-1.14,-0.15
H20,0.73,-1.25,0.36,0.23,0.25,0.52
H21,1.40,0.87,-0.13,-0.18,-0.07,0.36
H22,-0.95,-1.59,1.91,-1.53,-3.62,0.43
H23,0.97,0.09,2.71,9.41,15.61,-4.73

## C#CCc1cccc(OP(=O)(O)O)c1

Energy above the relaxed shape: 2.70 eV

atom,x (Å),y (Å),z (Å),Fx (eV/Å),Fy (eV/Å),Fz (eV/Å)
C1,-1.89,-3.99,-0.72,-0.03,4.03,-1.11
C2,-1.85,-2.83,-1.03,-0.09,0.93,-0.29
C3,-1.80,-1.40,-1.43,-0.68,-1.31,-3.91
C4,-1.36,-0.51,-0.39,6.91,-0.23,-1.06
C5,-2.19,0.13,0.38,-3.11,3.15,4.77
C6,-1.77,0.96,1.49,4.87,-0.90,-0.78
C7,-0.26,1.10,1.69,-7.38,-0.99,-2.12
C8,0.55,0.52,0.77,0.99,0.54,1.72
O9,1.90,0.69,1.03,0.46,0.17,-0.09
P10,2.76,1.33,-0.10,3.08,1.77,1.62
O11,2.89,0.59,-1.35,-0.19,0.60,0.12
O12,2.27,2.90,-0.14,0.44,-1.88,-1.18
O13,4.19,1.44,0.80,-9.90,6.23,2.68
C14,0.15,-0.28,-0.21,-5.20,-1.68,-1.68
H15,-1.83,-4.92,-0.45,0.11,-4.28,1.23
H16,-1.11,-1.32,-2.38,-1.19,-0.16,1.79
H17,-2.83,-1.07,-1.83,1.30,-0.56,0.67
H18,-3.26,-0.02,0.33,-0.12,-0.07,-0.40
H19,-2.45,1.42,2.19,-0.12,0.04,-0.10
H20,0.02,1.72,2.44,1.40,1.72,2.27
H21,2.23,3.21,-1.07,0.08,-0.41,1.07
H22,4.77,0.95,0.45,7.47,-6.27,-4.53
H23,0.78,-0.81,-0.85,0.91,-0.45,-0.71